Calculated bonds broken and formed (gas phase, 298.15 K, bond dissociation enthalpies in kJ/mol, ±2 kJ/mol):

CCOc1ccc[nH]1 + Cl → CC(Cl)Oc1ccc[nH]1 + [H][H]: ΔH 51.0 kJ/mol
  broken: C-H in CCOc1ccc[nH]1 405.4, Cl-H in Cl 431.1
  formed: C-Cl in CC(Cl)Oc1ccc[nH]1 350.1, H-H in [H][H] 435.4